Calculated proton affinities of CS(=O)C1=NCCO1 (isolated molecules, 298.15 K, machine-learned potential, ±1.9 kJ/mol):

ion formed          atom  proton affinity (kJ/mol)
CS(=O)C1=[NH+]CCO1  N     923
CS(=[OH+])C1=NCCO1  O     889